**Reaction enthalpies from bond strengths (calculated, isolated molecules, 298.15 K, bond dissociation enthalpies in kcal/mol, ±0.6 kcal/mol)**

CC(=O)COC(=O)C(O)S(C)(=O)=O + hydrogen peroxide, OO -> CC(=O)COC(=O)O + CS(=O)(=O)C(O)O: ΔH -70.1 kcal/mol
  broken: C-C in CC(=O)COC(=O)C(O)S(C)(=O)=O 86.4, O-O in hydrogen peroxide, OO 50.1
  formed: C-O in CC(=O)COC(=O)O 112.8, C-O in CS(=O)(=O)C(O)O 93.8